**Bond dissociation enthalpy by substituent (computed, isolated molecules, 298.15 K, ±0.4 kcal/mol)**

substituent	molecule	product	bond dissociation enthalpy (kcal/mol)
H	CC(=O)NC[SiH3]	C[C]=O + [NH]C[SiH3]	92.6
bromo	O=C(CBr)NC[SiH3]	O=[C]CBr + [NH]C[SiH3]	94.3
mercapto	O=C(CS)NC[SiH3]	O=[C]CS + [NH]C[SiH3]	94.6
acetoxy	CC(=O)OCC(=O)NC[SiH3]	CC(=O)OC[C]=O + [NH]C[SiH3]	94.6
2-thienyl	O=C(Cc1cccs1)NC[SiH3]	O=[C]Cc1cccs1 + [NH]C[SiH3]	95.3
formyl	O=CCC(=O)NC[SiH3]	O=[C]CC=O + [NH]C[SiH3]	95.9